Relaxed molecules, computed positions (Å). Atoms in the order of the SMILES, hydrogens last

**CCCC(=O)O[C@H](C)C[S@@](C)=O**

Bonds of each atom but hydrogen, with their lengths:
C1: C2 1.522, H13 1.091, H14 1.089, H15 1.089
C2: C1 1.522, C3 1.521, H16 1.090, H17 1.091
C3: C2 1.521, C4 1.507, H18 1.090, H19 1.092
C4: C3 1.507, O5 1.203, O6 1.350
O5: C4 1.203
O6: C4 1.350, C7 1.442
C7: O6 1.442, C8 1.514, C9 1.513, H20 1.090
C8: C7 1.514, H21 1.089, H22 1.089, H23 1.087
C9: C7 1.513, S10 1.810, H24 1.091, H25 1.093
S10: C9 1.810, C11 1.796, O12 1.483
C11: S10 1.796, H26 1.089, H27 1.088, H28 1.087
O12: S10 1.483

Double bonds: C4=O5, S10=O12

C7 [C@H]: H20, C8, C9 anticlockwise seen from O6

Positions:
C1 0.713 1.526 -3.442
C2 1.032 2.552 -2.364
C3 1.240 1.913 -0.999
C4 -0.036 1.356 -0.422
O5 -1.149 1.669 -0.753
O6 0.227 0.463 0.556
C7 -0.922 -0.138 1.187
C8 -1.492 0.792 2.237
C9 -0.423 -1.435 1.785
S10 0.118 -2.560 0.474
C11 0.347 -3.978 1.553
O12 -1.087 -2.834 -0.345
H13 1.524 0.803 -3.543
H14 -0.200 0.982 -3.204
H15 0.572 2.007 -4.409
H16 0.223 3.279 -2.293
H17 1.937 3.100 -2.629
H18 1.978 1.112 -1.036
H19 1.610 2.644 -0.277
H20 -1.664 -0.348 0.417
H21 -0.742 1.014 2.995
H22 -2.350 0.326 2.720
H23 -1.820 1.719 1.774
H24 -1.234 -1.933 2.318
H25 0.419 -1.256 2.458
H26 1.126 -3.761 2.282
H27 -0.600 -4.204 2.039
H28 0.650 -4.809 0.921

**O=C[C@H](/C=C/Oc1ccccc1)[C@@H]1CO1**

Bonds of each atom but hydrogen, with their lengths:
O1: C2 1.206
C2: O1 1.206, C3 1.515, H16 1.104
C3: C2 1.515, C4 1.501, C13 1.505, H17 1.096
C4: C3 1.501, C5 1.330, H18 1.083
C5: C4 1.330, O6 1.363, H19 1.084
O6: C5 1.363, C7 1.376
C7: O6 1.376, C8 1.389, C12 1.391
C8: C7 1.389, C9 1.394, H20 1.080
C9: C8 1.394, C10 1.388, H21 1.080
C10: C9 1.388, C11 1.393, H22 1.080
C11: C10 1.393, C12 1.387, H23 1.080
C12: C7 1.391, C11 1.387, H24 1.080
C13: C3 1.505, C14 1.457, O15 1.427, H25 1.084
C14: C13 1.457, O15 1.434, H26 1.081, H27 1.083
O15: C13 1.427, C14 1.434

Double bonds: O1=C2, C4=C5
Aromatic bonds: C7:C8, C7:C12, C8:C9, C9:C10, C10:C11, C11:C12

C3 [C@H]: H17, C4, C13 anticlockwise seen from C2
C4=C5 E: C3 and O6 on opposite sides

Positions:
O1 3.236 2.808 -2.274
C2 2.895 1.946 -1.503
C3 1.545 1.902 -0.816
C4 0.830 0.645 -1.219
C5 0.539 -0.314 -0.345
O6 -0.039 -1.484 -0.740
C7 -0.831 -2.127 0.183
C8 -1.536 -1.445 1.167
C9 -2.328 -2.171 2.055
C10 -2.424 -3.552 1.951
C11 -1.725 -4.216 0.945
C12 -0.925 -3.509 0.060
C13 0.732 3.133 -1.112
C14 0.805 4.307 -0.253
O15 -0.307 3.405 -0.173
H16 3.561 1.099 -1.263
H17 1.736 1.862 0.262
H18 0.546 0.525 -2.257
H19 0.774 -0.242 0.711
H20 -1.488 -0.368 1.229
H21 -2.877 -1.645 2.822
H22 -3.040 -4.108 2.642
H23 -1.799 -5.290 0.855
H24 -0.370 -4.006 -0.722
H25 0.448 3.272 -2.149
H26 0.576 5.283 -0.658
H27 1.466 4.291 0.605

**C#CCN(C)C(=O)Cc1ccco1**

Bonds of each atom but hydrogen, with their lengths:
C1: C2 1.205, H14 1.061
C2: C1 1.205, C3 1.468
C3: C2 1.468, N4 1.453, H15 1.089, H16 1.086
N4: C3 1.453, C5 1.450, C6 1.368
C5: N4 1.450, H17 1.092, H18 1.089, H19 1.084
C6: N4 1.368, O7 1.220, C8 1.518
O7: C6 1.220
C8: C6 1.518, C9 1.489, H20 1.090, H21 1.088
C9: C8 1.489, C10 1.356, O13 1.363
C10: C9 1.356, C11 1.433, H22 1.076
C11: C10 1.433, C12 1.353, H23 1.076
C12: C11 1.353, O13 1.362, H24 1.074
O13: C9 1.363, C12 1.362

Double bond: C6=O7
Triple bond: C1#C2
Aromatic bonds: C9:C10, C9:O13, C10:C11, C11:C12, C12:O13

Positions:
C1 1.366 3.122 0.854
C2 1.095 2.183 1.559
C3 0.767 1.014 2.385
N4 0.382 -0.131 1.578
C5 1.439 -0.714 0.774
C6 -0.954 -0.300 1.339
O7 -1.803 0.373 1.901
C8 -1.354 -1.369 0.338
C9 -1.055 -0.926 -1.052
C10 -0.947 0.295 -1.633
C11 -0.641 0.056 -3.012
C12 -0.584 -1.288 -3.158
O13 -0.831 -1.908 -1.971
H14 1.596 3.960 0.245
H15 1.631 0.739 2.989
H16 -0.064 1.250 3.043
H17 1.742 -0.042 -0.032
H18 2.299 -0.906 1.414
H19 1.123 -1.656 0.340
H20 -0.842 -2.311 0.533
H21 -2.421 -1.530 0.478
H22 -1.069 1.242 -1.136
H23 -0.485 0.787 -3.786
H24 -0.390 -1.935 -3.993

**COC(=O)CCC(=O)[S@](C)=O**

Bonds of each atom but hydrogen, with their lengths:
C1: O2 1.433, H12 1.086, H13 1.087, H14 1.083
O2: C1 1.433, C3 1.336
C3: O2 1.336, O4 1.206, C5 1.507
O4: C3 1.206
C5: C3 1.507, C6 1.515, H15 1.089, H16 1.090
C6: C5 1.515, C7 1.503, H17 1.091, H18 1.090
C7: C6 1.503, O8 1.200, S9 1.854
O8: C7 1.200
S9: C7 1.854, C10 1.802, O11 1.483
C10: S9 1.802, H19 1.087, H20 1.088, H21 1.087
O11: S9 1.483

Double bonds: C3=O4, C7=O8, S9=O11

Positions:
C1 -2.693 -1.211 1.816
O2 -1.320 -1.600 1.682
C3 -0.668 -1.004 0.680
O4 -1.174 -0.204 -0.068
C5 0.766 -1.462 0.608
C6 1.521 -0.714 -0.472
C7 1.599 0.753 -0.155
O8 1.512 1.251 0.933
S9 1.907 1.847 -1.620
C10 0.238 2.523 -1.541
O11 1.992 0.981 -2.821
H12 -3.245 -1.462 0.915
H13 -2.764 -0.141 1.994
H14 -3.069 -1.769 2.665
H15 1.216 -1.313 1.588
H16 0.769 -2.534 0.412
H17 2.545 -1.081 -0.562
H18 1.069 -0.829 -1.457
H19 -0.478 1.710 -1.635
H20 0.125 3.037 -0.589
H21 0.152 3.221 -2.370

**CC(C)COC(=O)CP(C)C**

Bonds of each atom but hydrogen, with their lengths:
C1: C2 1.524, H12 1.090, H13 1.090, H14 1.091
C2: C1 1.524, C3 1.524, C4 1.512, H15 1.093
C3: C2 1.524, H16 1.088, H17 1.092, H18 1.089
C4: C2 1.512, O5 1.438, H19 1.089, H20 1.091
O5: C4 1.438, C6 1.344
C6: O5 1.344, O7 1.207, C8 1.494
O7: C6 1.207
C8: C6 1.494, P9 1.864, H21 1.089, H22 1.089
P9: C8 1.864, C10 1.837, C11 1.833
C10: P9 1.837, H23 1.092, H24 1.090, H25 1.090
C11: P9 1.833, H26 1.089, H27 1.090, H28 1.090

Double bond: C6=O7

Positions:
C1 0.572 -2.907 -2.147
C2 0.059 -1.488 -1.935
C3 0.250 -0.645 -3.190
C4 0.776 -0.880 -0.751
O5 0.196 0.409 -0.489
C6 0.753 1.088 0.529
O7 1.692 0.674 1.165
C8 0.022 2.363 0.799
P9 -1.203 2.230 2.197
C10 -1.924 0.574 1.864
C11 -0.083 1.793 3.580
H12 0.413 -3.527 -1.265
H13 0.064 -3.378 -2.988
H14 1.641 -2.900 -2.366
H15 -1.006 -1.529 -1.694
H16 -0.113 0.370 -3.043
H17 1.309 -0.594 -3.450
H18 -0.282 -1.083 -4.033
H19 0.675 -1.497 0.141
H20 1.841 -0.755 -0.954
H21 0.736 3.134 1.083
H22 -0.522 2.684 -0.088
H23 -1.171 -0.217 1.845
H24 -2.454 0.582 0.912
H25 -2.643 0.352 2.652
H26 0.508 2.663 3.861
H27 -0.697 1.513 4.436
H28 0.589 0.973 3.328

**O=C1C=CC=C[C@H]1[C@H]1CO1**

Bonds of each atom but hydrogen, with their lengths:
O1: C2 1.218
C2: O1 1.218, C3 1.465, C7 1.528
C3: C2 1.465, C4 1.347, H11 1.080
C4: C3 1.347, C5 1.456, H12 1.083
C5: C4 1.456, C6 1.338, H13 1.080
C6: C5 1.338, C7 1.498, H14 1.082
C7: C2 1.528, C6 1.498, C8 1.510, H15 1.096
C8: C7 1.510, C9 1.455, O10 1.427, H16 1.085
C9: C8 1.455, O10 1.435, H17 1.081, H18 1.082
O10: C8 1.427, C9 1.435

Double bonds: O1=C2, C3=C4, C5=C6

Positions:
O1 -1.150 1.845 0.732
C2 -0.772 0.690 0.808
C3 -1.456 -0.294 1.650
C4 -1.061 -1.582 1.676
C5 0.064 -2.065 0.888
C6 0.773 -1.230 0.119
C7 0.455 0.231 0.021
C8 0.326 0.648 -1.425
C9 0.802 1.947 -1.875
O10 1.557 0.755 -2.138
H11 -2.298 0.062 2.226
H12 -1.595 -2.292 2.295
H13 0.317 -3.114 0.937
H14 1.610 -1.583 -0.469
H15 1.301 0.794 0.431
H16 -0.469 0.163 -1.981
H17 1.240 2.618 -1.149
H18 0.360 2.407 -2.749